# Reaction thermochemistry, computed (gas phase, 298.15 K, ±0.7 kcal/mol)

| reaction | type | heat of reaction (kcal/mol) |
| --- | --- | --- |
| CC(=O)Oc1ccccc1OC(C)=O + ClCl -> CC(=O)Oc1cccc(Cl)c1OC(C)=O + Cl | chlorination of the aromatic ring | -27.4 |
| CC(=O)Oc1ccccc1OC(C)=O + O -> CC(=O)O + CC(=O)Oc1ccccc1O | hydrolysis of the C(=O)-O bond | -3.8 |
| CC(=O)Oc1ccccc1OC(C)=O + C -> CC + CC(=O)Oc1ccccc1OC=O | exchange of groups with methane | 10.4 |
| CC(=O)Oc1ccccc1OC(C)=O + ClCl -> CC(=O)Oc1ccccc1OC(=O)CCl + Cl | chlorination of a saturated carbon | -22.7 |
| CC(=O)Oc1ccccc1OC(C)=O + ClCl -> CC(=O)Oc1ccc(Cl)cc1OC(C)=O + Cl | chlorination of the aromatic ring | -28.5 |
| CC(=O)Oc1ccccc1OC(C)=O + O[N+](=O)[O-] -> CC(=O)Oc1cccc([N+](=O)[O-])c1OC(C)=O + O | nitration of the aromatic ring with nitric acid | -25.3 |
| CC(=O)Oc1ccccc1OC(C)=O + O[N+](=O)[O-] -> CC(=O)Oc1ccc([N+](=O)[O-])cc1OC(C)=O + O | nitration of the aromatic ring with nitric acid | -29.7 |
| O=C(C=CCO)c1ccncc1 + BrBr -> O=C(c1ccncc1)C(Br)C(Br)CO | addition of bromine to the C=C bond | -27.0 |
| O=C(C=CCO)c1ccncc1 + O -> OCC=CC(O)(O)c1ccncc1 | hydration of the carbonyl group | -2.7 |
| O=C(C=CCO)c1ccncc1 + Cl -> O=C(CC(Cl)CO)c1ccncc1 | addition of hydrogen chloride to the C=C bond | -16.3 |
| O=C(C=CCO)c1ccncc1 + Br -> O=C(c1ccncc1)C(Br)CCO | addition of hydrogen bromide to the C=C bond | -14.8 |
| O=C(C=CCO)c1ccncc1 + ClCl -> O=C(C=CCO)c1ccncc1Cl + Cl | chlorination of the aromatic ring | -25.9 |
| O=C(C=CCO)c1ccncc1 + ClCl -> O=C(C=CCO)c1ccnc(Cl)c1 + Cl | chlorination of the aromatic ring | -30.5 |
| O=C(C=CCO)c1ccncc1 + C -> C=CCO + CC(=O)c1ccncc1 | exchange of groups with methane | 5.1 |
| O=C(C=CCO)c1ccncc1 + CN -> CN=C(C=CCO)c1ccncc1 + O | imine formation with methylamine | -1.9 |
| C#CCC(=O)SCCC(=O)O + ClCl -> C#CCC(=O)SC(Cl)CC(=O)O + Cl | chlorination of a saturated carbon | -25.2 |
| C#CCC(=O)SCCC(=O)O -> C#CCC(=O)SCC + O=C=O | loss of carbon dioxide | -6.6 |
| C#CCC(=O)SCCC(=O)O + CO -> C#CCC(=O)SCCC(=O)OC + O | esterification with methanol | -5.0 |
| C#CCC(=O)SCCC(=O)O + ClCl -> C#CCC(=O)SCC(Cl)C(=O)O + Cl | chlorination of a saturated carbon | -24.6 |
| C#CCC(=O)SCCC(=O)O + OO -> C#CCC(=O)S(=O)CCC(=O)O + O | oxidation of the sulfur atom with hydrogen peroxide | -41.0 |
| C#CCC(=O)SCCC(=O)O + C -> C#CCC(=O)SCCC + O=CO | exchange of groups with methane | 9.6 |
| C#CCC(=O)SCCC(=O)O + [H][H] -> C=CCC(=O)SCCC(=O)O | hydrogenation of the C#C bond to C=C | -42.7 |